Bond dissociation enthalpies (calculated, gas phase, 298.15 K, ±2 kJ/mol)

CC(C)C1CCC(=O)C(Br)C1

| bond | radicals formed | bond dissociation enthalpy (kJ/mol) |
| --- | --- | --- |
| C-Br | CC(C)C1C[CH]C(=O)CC1 + [Br] (bromine atom) | 258 |
| C-C | C[CH]C (isopropyl radical) + O=C1CC[CH]CC1Br | 361 |
| C-C | [CH3] (methyl radical) + C[CH]C1CCC(=O)C(Br)C1 | 364 |
| C-H | CC(C)C1CCC(=O)[C](Br)C1 + [H] (hydrogen atom) | 372 |
| C-H | CC(C)C1C[CH]C(=O)C(Br)C1 + [H] (hydrogen atom) | 383 |
| C-H | CC(C)C1[CH]C(Br)C(=O)CC1 + [H] (hydrogen atom) | 396 |
| C-H | C[C](C)C1CCC(=O)C(Br)C1 + [H] (hydrogen atom) | 404 |
| C-H | CC(C)[C]1CCC(=O)C(Br)C1 + [H] (hydrogen atom) | 407 |
| C-H | CC(C)C1[CH]CC(=O)C(Br)C1 + [H] (hydrogen atom) | 411 |
| C-H | [CH2]C(C)C1CCC(=O)C(Br)C1 + [H] (hydrogen atom) | 423 |

C=COC(C=Cc1ccc(OC)cc1)CC(=O)O

| bond | radicals formed | bond dissociation enthalpy (kJ/mol) |
| --- | --- | --- |
| C-O | C=C[O] + COc1ccc(C=C[CH]CC(=O)O)cc1 | 199 |
| C-O | C=COC(C=Cc1ccc([O])cc1)CC(=O)O + [CH3] (methyl radical) | 260 |
| C-C | C=CO[CH]C=Cc1ccc(OC)cc1 + [CH2]C(=O)O | 275 |
| C-H | C=CO[C](C=Cc1ccc(OC)cc1)CC(=O)O + [H] (hydrogen atom) | 340 |
| C-C | [CH2]C(C=Cc1ccc(OC)cc1)OC=C + O=[C]O | 392 |
| C-H | C=COC([CH]C(=O)O)C=Cc1ccc(OC)cc1 + [H] (hydrogen atom) | 397 |
| C-H | [CH2]Oc1ccc(C=CC(CC(=O)O)OC=C)cc1 + [H] (hydrogen atom) | 410 |
| C-C | C=CO[CH]CC(=O)O + [CH]=Cc1ccc(OC)cc1 | 414 |
| C-O | [CH]=C (vinyl radical) + COc1ccc(C=CC([O])CC(=O)O)cc1 | 427 |
| C-O | C=COC(C=Cc1cc[c]cc1)CC(=O)O + C[O] (methoxy radical) | 428 |
| C-H | C=COC(C=[C]c1ccc(OC)cc1)CC(=O)O + [H] (hydrogen atom) | 434 |
| C-H | C=[C]OC(C=Cc1ccc(OC)cc1)CC(=O)O + [H] (hydrogen atom) | 455 |
| C-O | C=COC(C=Cc1ccc(OC)cc1)C[C]=O + [OH] (hydroxyl radical) | 458 |
| O-H | C=COC(C=Cc1ccc(OC)cc1)CC([O])=O + [H] (hydrogen atom) | 459 |
| C-H | C=COC([C]=Cc1ccc(OC)cc1)CC(=O)O + [H] (hydrogen atom) | 461 |
| C-H | C=COC(C=Cc1[c]cc(OC)cc1)CC(=O)O + [H] (hydrogen atom) | 469 |
| C-H | [CH]=COC(C=Cc1ccc(OC)cc1)CC(=O)O + [H] (hydrogen atom) | 470 |
| C-H | C=COC(C=Cc1c[c]c(OC)cc1)CC(=O)O + [H] (hydrogen atom) | 472 |
| C-C | [CH]=CC(CC(=O)O)OC=C + COc1cc[c]cc1 | 495 |

CC(=O)Oc1cccc(C=O)c1

| bond | radicals formed | bond dissociation enthalpy (kJ/mol) |
| --- | --- | --- |
| C-O | C[C]=O (acetyl radical) + [O]c1cccc(C=O)c1 | 323 |
| C-H | CC(=O)Oc1cccc([C]=O)c1 + [H] (hydrogen atom) | 382 |
| C-C | [CH3] (methyl radical) + O=[C]Oc1cccc(C=O)c1 | 393 |
| C-H | [CH2]C(=O)Oc1cccc(C=O)c1 + [H] (hydrogen atom) | 412 |
| C-C | CC(=O)Oc1c[c]ccc1 + [CH]=O (formyl radical) | 415 |
| C-O | CC([O])=O + O=Cc1c[c]ccc1 | 418 |
| C-H | CC(=O)Oc1c[c]cc(C=O)c1 + [H] (hydrogen atom) | 474 |
| C-H | CC(=O)Oc1[c]ccc(C=O)c1 + [H] (hydrogen atom) | 476 |
| C-H | CC(=O)Oc1cc[c]c(C=O)c1 + [H] (hydrogen atom) | 477 |
| C-H | CC(=O)Oc1[c]c(C=O)ccc1 + [H] (hydrogen atom) | 478 |